**Computed conformers (gas phase, atoms numbered as in the SMILES, hydrogens last, ±0.1 kcal/mol)**

C1CC[C@H]2N[C@H]3CCCC[C@@H]3C[C@@H]2SC1:

conformer	shape	relative energy (kcal/mol)
1	C3 on C4 equatorial; C7 on C6 equatorial; C10 on C11 equatorial; S14 on C13 equatorial; N5 on C6 equatorial; C12 on C11 equatorial	0.00
2	C3 on C4 equatorial; C7 on C6 equatorial; C10 on C11 equatorial; S14 on C13 equatorial; N5 on C6 equatorial; C12 on C11 equatorial	0.95
3	C3 on C4 equatorial; C7 on C6 equatorial; C10 on C11 equatorial; S14 on C13 equatorial; N5 on C6 equatorial; C12 on C11 equatorial	1.92
4	C3 on C4 equatorial; C7 on C6 equatorial; C10 on C11 equatorial; S14 on C13 equatorial; N5 on C6 equatorial; C12 on C11 equatorial	4.32
5	differs in other angles	6.79

C1CC[C@H]2N[C@H]3CCNC[C@H]3C[C@@H]2OC1:

conformer	shape	relative energy (kcal/mol)
1	C3 on C4 equatorial; C7 on C6 equatorial; C10 on C11 axial; O14 on C13 equatorial; N5 on C6 axial; C12 on C11 equatorial	0.00
2	C3 on C4 equatorial; C7 on C6 equatorial; C10 on C11 axial; O14 on C13 equatorial; N5 on C6 axial; C12 on C11 equatorial	3.03
3	differs in other angles	5.42
4	differs in other angles	6.63
5	differs in other angles	7.72

C1CC[C@H]2N[C@@H]3CCNC[C@@H]3C[C@H]2OC1:

conformer	shape	relative energy (kcal/mol)
1	C3 on C4 axial; C7 on C6 equatorial; C10 on C11 axial; O14 on C13 equatorial; N5 on C6 axial; C12 on C11 equatorial	0.00
2	C3 on C4 equatorial; C7 on C6 axial; C10 on C11 equatorial; O14 on C13 axial; N5 on C6 equatorial; C12 on C11 axial	0.39
3	differs in other angles	1.34
4	differs in other angles	6.09
5	differs in other angles	6.16

C1CC[C@H]2[C@H]3OCC[C@H]3N[C@H]2CC1:

conformer	shape	relative energy (kcal/mol)
1	differs in other angles	0.00
2	differs in other angles	0.90
3	differs in other angles	1.30
4	differs in other angles	2.08

C1CC[C@H]2[C@H]3OCC[C@@H]3N[C@@H]2CC1:

conformer	shape	relative energy (kcal/mol)
1	differs in other angles	0.00
2	differs in other angles	0.73
3	differs in other angles	7.16

C1CC[C@H]2N[C@H]3NCCC[C@H]3CO[C@H]2CC1:

conformer	shape	relative energy (kcal/mol)
1	N5 on C6 equatorial; C12 on C11 axial	0.00
2	differs in other angles	1.54
3	N5 on C6 equatorial; C12 on C11 axial	3.36
4	differs in other angles	4.08
5	differs in other angles	4.32